Calculated proton affinities (isolated molecules, 298.15 K, ±0.6 kcal/mol):

N#CCNC(=O)OCC(F)(F)F:

ion formed: atom; proton affinity (kcal/mol)
- N#CCNC(=[OH+])OCC(F)(F)F: O; 189.2
- [NH+]#CCNC(=O)OCC(F)(F)F: N; 187.3
- N#CCNC(=O)[OH+]CC(F)(F)F: O; 164.6

CC(=O)c1cnc2cc3c(cc2c1C)OCN3:

- CC(=O)c1c[nH+]c2cc3c(cc2c1C)OCN3: N; 235.3
- CC(=[OH+])c1cnc2cc3c(cc2c1C)OCN3: O; 217.1
- CC(=O)c1cnc2cc3c(cc2c1C)OC[NH2+]3: N; 207.6
- CC(=O)c1cnc2cc3c(cc2c1C)[OH+]CN3: O; 181.5

CC(=O)OCC=CN(C)C:

- CC(=O)OCC=C[NH+](C)C: N; 229.7

CC(=O)CC(=O)C(=O)COc1ccccc1:

- CC(=[OH+])CC(=O)C(=O)COc1ccccc1: O; 204.4
- CC(=O)CC(=O)C(=O)C[OH+]c1ccccc1: O; 200.3

CC(C)c1cccc(C=CCCO)c1:

- CC(C)c1cccc(C=CCC[OH2+])c1: O; 198.7